**Geometry of CC(=O)O[C@@H]([SiH3])CC(C)C, C7H16O2Si, calculated (gas phase, Å, at the energy minimum)**

26
CC(=O)O[C@@H]([SiH3])CC(C)C C7H16O2Si
H 2.9122 0.6190 2.4907
C -2.3010 0.2486 0.1067
H 1.4520 0.8749 -3.3396
H 2.2042 2.1367 3.1042
O 1.2246 0.3212 0.5753
H 2.7636 -0.6898 -2.0635
H -2.6349 -2.1490 -1.2162
C -1.3669 -0.9542 0.0647
H -3.1202 0.0717 0.8036
H -2.9199 -2.4021 0.5048
H -1.7899 1.1579 0.4217
Si 2.0293 0.5901 -2.0104
H -1.4916 -3.0979 -0.2644
C 0.6309 0.4408 -0.7478
H 0.3744 -1.6780 -0.9697
H 2.9479 1.6725 -1.6154
O 1.0782 2.5524 0.8443
H -0.6910 -0.6946 -1.9615
C -0.2477 -0.7789 -0.9630
C -2.1466 -2.2267 -0.2427
H 0.0348 1.3531 -0.7649
C 1.3896 1.4667 1.2629
H 1.3066 0.6044 3.2046
H -0.9003 -1.0647 1.0467
C 1.9979 1.1959 2.6072
H -2.7362 0.4301 -0.8786

Rotational constants (GHz): 1.248, 0.757, 0.564